Reaction enthalpies from bond strengths, computed (isolated molecules, 298.15 K, bond dissociation enthalpies in kcal/mol, from a machine-learned potential, ±0.5 kcal/mol)

NNc1cccc(F)c1 + C -> Cc1cccc(NN)c1 + F
Broken: C-F in NNc1cccc(F)c1 126.7, C-H in C 104.7
Formed: C-C in Cc1cccc(NN)c1 103.0, F-H in F 136.3
ΔH = 231.4 - 239.3 = -7.9 kcal/mol

NNc1ccccc1F + S -> Fc1ccccc1S + NN
Broken: C-N in NNc1ccccc1F 85.7, S-H in S 90.9
Formed: C-S in Fc1ccccc1S 89.9, N-H in NN 82.2
ΔH = 176.6 - 172.1 = 4.5 kcal/mol